**Electron affinities of radicals (computed, isolated molecules, 298.15 K, machine-learned potential, ±0.5 kcal/mol)**

| radical | anion | electron affinity (kcal/mol) |
| --- | --- | --- |
| [O]CC1CCN(S)CC1 | [O-]CC1CCN(S)CC1 | 47.7 |
| OCC1CCN([S])CC1 | OCC1CCN([S-])CC1 | 33.1 |
| C[C](C)C(=O)C=CCO | C[C-](C)C(=O)C=CCO | 48.6 |
| CC(C)C(=O)C=CC[O] | CC(C)C(=O)C=CC[O-] | 55.2 |